**Computed bonds broken and formed (isolated molecules, 298.15 K, bond dissociation enthalpies in kJ/mol, from a machine-learned potential, ±1.8 kJ/mol)**

CCC(Br)CO + hydrogen sulfide (S) -> OCC(Br)CS + methane (C); broken C-C in CCC(Br)CO 367.5, S-H in hydrogen sulfide (S) 380.5; formed C-S in OCC(Br)CS 300.9, C-H in methane (C) 438.0; ΔH 748.0 - 738.9 = 9.1 kJ/mol